Calculated geometry (gas phase, Å, at the energy minimum)

**COc1cccc(OCC(N)=O)c1, C9H11NO3**

Rotational constants (GHz): 1.108, 0.616, 0.439

24
COc1cccc(OCC(N)=O)c1
H -1.379 0.104 -3.243
C 0.388 -0.936 -0.729
C 0.277 -0.639 1.651
H -1.931 -0.069 -1.571
H -0.871 1.757 2.069
H -1.471 1.219 3.653
H -0.951 0.441 0.255
C -1.085 0.206 -2.199
C 1.393 -1.882 -0.579
H 1.221 1.283 -2.291
C -0.758 1.672 -1.946
C 1.830 -2.198 0.702
C -0.181 -0.303 0.376
C -1.224 0.901 2.646
H -2.112 0.484 2.169
H 1.808 -2.356 -1.456
H 1.615 -1.826 2.818
O 0.013 -0.664 -2.021
H 2.610 -2.936 0.828
O -1.628 2.462 -1.635
H 0.828 2.942 -1.951
N 0.536 2.002 -2.149
O -0.210 -0.078 2.787
C 1.283 -1.587 1.819

**COc1cccc(OCCO)c1, C9H12O3**

Rotational constants (GHz): 2.128, 0.434, 0.372

24
COc1cccc(OCCO)c1
H 1.644 3.207 -2.454
O -2.201 -3.819 0.514
C 1.021 3.606 -1.651
C -1.946 -1.430 0.763
H -2.205 -1.287 -0.288
H -2.299 -2.831 2.335
H -1.259 0.770 -0.246
H -2.279 -0.564 1.343
H -1.241 -3.835 0.495
H 1.982 -1.785 0.953
H 1.659 4.002 -0.859
C 2.521 0.090 0.041
C 1.639 -0.862 0.510
C -2.575 -2.696 1.286
H 3.585 -0.090 0.115
C 2.073 1.284 -0.530
H 2.786 2.010 -0.887
H 0.392 4.399 -2.040
C 0.706 1.503 -0.622
H -3.658 -2.615 1.221
C -0.207 0.551 -0.153
O 0.140 2.619 -1.153
C 0.265 -0.623 0.409
O -0.543 -1.604 0.897

**COc1cccc(OCCc2ccccc2)c1, C15H16O2**

Rotational constants (GHz): 1.510, 0.152, 0.146

33
COc1cccc(OCCc2ccccc2)c1
H 2.533 0.494 2.124
O 2.811 -0.773 4.530
H -1.850 -0.880 -5.535
C -1.960 -0.148 -4.746
C -0.296 -1.340 1.836
H 0.040 2.080 -1.342
H -2.320 2.473 -1.938
H -1.121 -1.516 1.165
C 1.822 -0.915 3.609
C -0.012 1.056 -1.714
C -3.090 0.660 -4.697
C -2.220 1.733 -2.723
H 4.370 -0.133 3.320
H -4.093 2.235 -3.638
C 1.776 -0.218 2.412
H -0.336 -0.910 -0.883
H 3.438 1.160 4.113
C -0.292 0.130 -0.546
H 0.873 -2.359 4.875
C -0.224 -2.030 3.050
H -3.862 0.560 -5.446
C -1.079 0.932 -2.766
H -1.005 -2.735 3.299
C 0.711 -0.436 1.530
C -3.219 1.601 -3.681
H 4.520 0.125 5.072
C 0.815 -1.831 3.935
H -1.250 0.380 -0.080
H 0.963 0.806 -2.130
C 3.837 0.151 4.229
H -0.079 -0.635 -3.834
C -0.963 -0.011 -3.786
O 0.764 0.299 0.385